## Isomers of C11H8N2O4, computed (gas phase, 298.15 K, ±3 kJ/mol)

isomer                                         relative enthalpy (kJ/mol)
C#C/C=N/OC(=O)Cc1ccc([N+](=O)[O-])cc1          355
O=[N+]([O-])c1ccc(-c2cc([C@@H]3CO3)no2)cc1     279
O=C(c1ccccc1)[C@@H](c1ccon1)[N+](=O)[O-]       198
CC(=O)c1cc(-c2ccc([N+](=O)[O-])cc2)on1         155
N#Cc1ccc(COC(=O)/C=C/[N+](=O)[O-])cc1          106
N#CCC(=O)CC(=O)c1ccc([N+](=O)[O-])cc1          78
N#C[C@@H]1C(=O)OC[C@H]1c1ccc([N+](=O)[O-])cc1  54
NC(=O)c1ccc(-c2ccc([N+](=O)[O-])cc2)o1         11
COC(=O)c1ccc2ccc([N+](=O)[O-])cc2n1            5
COC(=O)c1ccc2ccc([N+](=O)[O-])nc2c1            1
CC(=O)Oc1ccc2ccc([N+](=O)[O-])nc2c1            0